# Calculated effects of one substituent (isolated molecules, 298.15 K, ±0.02 eV)

## Bond dissociation enthalpy

substituent: molecule | product | bond dissociation enthalpy (eV)
acetyl: CC(=O)C(N)C(=O)NCCN | CC(=O)C(N)C([NH])=O + [CH2]CN | 4.362
bromo: NCCNC(=O)C(N)Br | [CH2]CN + [NH]C(=O)C(N)Br | 4.327
methoxycarbonyl: COC(=O)C(N)C(=O)NCCN | COC(=O)C(N)C([NH])=O + [CH2]CN | 4.370
hydroxy: NCCNC(=O)C(N)O | [CH2]CN + [NH]C(=O)C(N)O | 4.417
cyano: N#CC(N)C(=O)NCCN | N#CC(N)C([NH])=O + [CH2]CN | 4.375
phenyl: NCCNC(=O)C(N)c1ccccc1 | [CH2]CN + [NH]C(=O)C(N)c1ccccc1 | 4.306
4-chlorophenyl: NCCNC(=O)C(N)c1ccc(Cl)cc1 | [CH2]CN + [NH]C(=O)C(N)c1ccc(Cl)cc1 | 4.363
nitro: NCCNC(=O)C(N)[N+](=O)[O-] | [CH2]CN + [NH]C(=O)C(N)[N+](=O)[O-] | 4.362

substituent: molecule | product | bond dissociation enthalpy (eV)
methyl: C=Cc1cc2cccc(C)c2[nH]1 | C=Cc1[c]c2cccc(C)c2[nH]1 + [H] | 5.196
carbamoyl: C=Cc1cc2cccc(C(N)=O)c2[nH]1 | C=Cc1[c]c2cccc(C(N)=O)c2[nH]1 + [H] | 5.211
formyl: C=Cc1cc2cccc(C=O)c2[nH]1 | C=Cc1[c]c2cccc(C=O)c2[nH]1 + [H] | 5.212
dimethylamino: C=Cc1cc2cccc(N(C)C)c2[nH]1 | C=Cc1[c]c2cccc(N(C)C)c2[nH]1 + [H] | 5.194
H: C=Cc1cc2ccccc2[nH]1 | C=Cc1[c]c2ccccc2[nH]1 + [H] | 5.200
benzyl: C=Cc1cc2cccc(Cc3ccccc3)c2[nH]1 | C=Cc1[c]c2cccc(Cc3ccccc3)c2[nH]1 + [H] | 5.197
hydroxymethyl: C=Cc1cc2cccc(CO)c2[nH]1 | C=Cc1[c]c2cccc(CO)c2[nH]1 + [H] | 5.199
amino: C=Cc1cc2cccc(N)c2[nH]1 | C=Cc1[c]c2cccc(N)c2[nH]1 + [H] | 5.192

## Deprotonation enthalpy

substituent: molecule | product | deprotonation enthalpy (eV)
4-fluorophenyl: COC(=O)C(c1ccccc1)c1ccc(F)cc1 | COC(=O)[C-](c1ccccc1)c1ccc(F)cc1 | 15.005
acetoxy: COC(=O)C(OC(C)=O)c1ccccc1 | COC(=O)[C-](OC(C)=O)c1ccccc1 | 15.262
carboxy: COC(=O)C(C(=O)O)c1ccccc1 | COC(=O)[C-](C(=O)O)c1ccccc1 | 14.293
H: COC(=O)Cc1ccccc1 | COC(=O)[CH-]c1ccccc1 | 15.293
acetamido: COC(=O)C(NC(C)=O)c1ccccc1 | COC(=O)[C-](NC(C)=O)c1ccccc1 | 14.920
2-thienyl: COC(=O)C(c1ccccc1)c1cccs1 | COC(=O)[C-](c1ccccc1)c1cccs1 | 14.913